## Conformers (calculated, isolated molecules, atoms numbered as in the SMILES, hydrogens last, from a machine-learned potential, ±0.1 kcal/mol)

### c1coc(CSCc2ccncc2)c1

conformer: shape | energy above the lowest (kcal/mol)
1: O3-C4-C5-S6 -67°; C4-C5-S6-C7 -60°; C5-S6-C7-C8 -61°; S6-C7-C8-C9 -50° | 0.00
2: O3-C4-C5-S6 -76°; C4-C5-S6-C7 74°; C5-S6-C7-C8 63°; S6-C7-C8-C9 -106° | 0.36
3: O3-C4-C5-S6 -121°; C4-C5-S6-C7 61°; C5-S6-C7-C8 -78°; S6-C7-C8-C9 -57° | 1.37
4: O3-C4-C5-S6 70°; C4-C5-S6-C7 94°; C5-S6-C7-C8 -57°; S6-C7-C8-C9 -59° | 1.51
5: O3-C4-C5-S6 -72°; C4-C5-S6-C7 -65°; C5-S6-C7-C8 176°; S6-C7-C8-C9 -82° | 1.82

### c1csc(CSCC2CC2)c1

1: S3-C4-C5-S6 -40°; C4-C5-S6-C7 -61°; C5-S6-C7-C8 -69°; S6-C7-C8-C9 94° | 0.00
2: S3-C4-C5-S6 -150°; C4-C5-S6-C7 63°; C5-S6-C7-C8 69°; S6-C7-C8-C9 -92° | 0.55
3: S3-C4-C5-S6 56°; C4-C5-S6-C7 54°; C5-S6-C7-C8 65°; S6-C7-C8-C9 79° | 0.67
4: S3-C4-C5-S6 52°; C4-C5-S6-C7 57°; C5-S6-C7-C8 180°; S6-C7-C8-C9 81° | 0.84
5: S3-C4-C5-S6 -118°; C4-C5-S6-C7 57°; C5-S6-C7-C8 64°; S6-C7-C8-C9 148° | 1.28

### c1csc(CSC[C@H]2CO2)c1

1: S3-C4-C5-S6 71°; C4-C5-S6-C7 61°; C5-S6-C7-C8 72°; S6-C7-C8-C9 -148° | 0.00
2: S3-C4-C5-S6 -113°; C4-C5-S6-C7 60°; C5-S6-C7-C8 73°; S6-C7-C8-C9 -143° | 0.88
3: S3-C4-C5-S6 -44°; C4-C5-S6-C7 -59°; C5-S6-C7-C8 -70°; S6-C7-C8-C9 100° | 0.93
4: S3-C4-C5-S6 149°; C4-C5-S6-C7 -61°; C5-S6-C7-C8 -68°; S6-C7-C8-C9 100° | 1.38
5: S3-C4-C5-S6 110°; C4-C5-S6-C7 -51°; C5-S6-C7-C8 -75°; S6-C7-C8-C9 -27° | 1.41

### BrCSSCCc1ccccc1

1: Br1-C2-S3-S4 70°; C2-S3-S4-C5 91°; S3-S4-C5-C6 -113°; S4-C5-C6-C7 67°; C5-C6-C7-C8 -104° | 0.00
2: Br1-C2-S3-S4 80°; C2-S3-S4-C5 -88°; S3-S4-C5-C6 -58°; S4-C5-C6-C7 178°; C5-C6-C7-C8 97° | 0.02
3: Br1-C2-S3-S4 -78°; C2-S3-S4-C5 90°; S3-S4-C5-C6 57°; S4-C5-C6-C7 62°; C5-C6-C7-C8 75° | 0.48
4: Br1-C2-S3-S4 -177°; C2-S3-S4-C5 -91°; S3-S4-C5-C6 114°; S4-C5-C6-C7 -67°; C5-C6-C7-C8 -71° | 0.64
5: Br1-C2-S3-S4 76°; C2-S3-S4-C5 -92°; S3-S4-C5-C6 -171°; S4-C5-C6-C7 -179°; C5-C6-C7-C8 90° | 1.22